Bond dissociation enthalpies of O=C(O)Cc1cncs1, computed (gas phase, 298.15 K, from a machine-learned potential, ±0.02 eV)

| bond | radicals formed | bond dissociation enthalpy (eV) |
| --- | --- | --- |
| C-O | O=[C]Cc1cncs1 + hydroxyl radical ([OH]) | 4.735 |
| C-C | O=[C]O + [CH2]c1cncs1 | 3.351 |
| C-C | [CH2]C(=O)O + [c]1cncs1 | 4.484 |
| O-H | [O]C(=O)Cc1cncs1 + hydrogen atom ([H]) | 4.766 |
| C-H | O=C(O)[CH]c1cncs1 + hydrogen atom ([H]) | 3.469 |
| C-H | O=C(O)Cc1[c]ncs1 + hydrogen atom ([H]) | 4.960 |
| C-H | O=C(O)Cc1cn[c]s1 + hydrogen atom ([H]) | 4.826 |